Computed positions (nm), molecules relaxed and distorted. Atoms in the order of the SMILES, hydrogens last

# CP(C)C(=O)/C=C\[C@@H](O)CCl

Relaxed:
C1: at (0.0362, 0.3370, -0.0458)
P2: at (-0.1133, 0.2377, -0.0114)
C3: at (-0.1542, 0.1739, -0.1791)
C4: at (-0.0312, 0.0874, 0.0584)
O5: at (0.0807, 0.0940, 0.1080)
C6: at (-0.1107, -0.0371, 0.0573)
C7: at (-0.0574, -0.1600, 0.0631)
C8: at (0.0901, -0.1898, 0.0764)
O9: at (0.1376, -0.1598, 0.2062)
C10: at (0.1192, -0.3370, 0.0565)
Cl11: at (0.0698, -0.3885, -0.1069)
H12: at (0.0067, 0.4275, -0.0987)
H13: at (0.1087, 0.2817, -0.1052)
H14: at (0.0823, 0.3653, 0.0485)
H15: at (-0.0682, 0.1284, -0.2283)
H16: at (-0.2349, 0.1012, -0.1732)
H17: at (-0.1891, 0.2578, -0.2393)
H18: at (-0.2179, -0.0260, 0.0469)
H19: at (-0.1245, -0.2451, 0.0588)
H20: at (0.1453, -0.1324, 0.0014)
H21: at (0.1351, -0.0634, 0.2116)
H22: at (0.0642, -0.3972, 0.1283)
H23: at (0.2255, -0.3559, 0.0665)

435.9 kJ/mol higher:
C1: at (0.0315, 0.3348, -0.0422)
P2: at (-0.1090, 0.2298, -0.0126)
C3: at (-0.1628, 0.1784, -0.1867)
C4: at (-0.0385, 0.0845, 0.0608)
O5: at (0.0727, 0.0842, 0.1018)
C6: at (-0.1159, -0.0448, 0.0549)
C7: at (-0.0616, -0.1511, 0.0617)
C8: at (0.1030, -0.2019, 0.0690)
O9: at (0.1153, -0.1590, 0.1983)
C10: at (0.1184, -0.3411, 0.0610)
Cl11: at (0.0632, -0.3984, -0.1052)
H12: at (0.0037, 0.4316, -0.0958)
H13: at (0.1200, 0.2795, -0.1118)
H14: at (0.0842, 0.3608, 0.0480)
H15: at (-0.0579, 0.1288, -0.2392)
H16: at (-0.2308, 0.0982, -0.1613)
H17: at (-0.1952, 0.2447, -0.2628)
H18: at (-0.2109, -0.0260, 0.0396)
H19: at (-0.1197, -0.2426, 0.0544)
H20: at (0.1541, -0.1402, 0.0131)
H21: at (0.1375, -0.0552, 0.2201)
H22: at (0.0664, -0.3959, 0.1424)
H23: at (0.2265, -0.3638, 0.0765)

# C[Si](C)(C)c1nccc(C2CCC2)n1

53.5 kJ/mol higher:
C1: at (-0.1424, -0.2988, 0.1772)
Si2: at (-0.0046, -0.1813, 0.1708)
C3: at (0.1262, -0.2428, 0.0575)
C4: at (0.0598, -0.1477, 0.3381)
C5: at (-0.0721, -0.0183, 0.0977)
N6: at (-0.1688, 0.0456, 0.1663)
C7: at (-0.2186, 0.1572, 0.1204)
C8: at (-0.1645, 0.2157, 0.0057)
C9: at (-0.0654, 0.1499, -0.0612)
C10: at (0.0022, 0.2023, -0.1810)
C11: at (0.1544, 0.2136, -0.1885)
C12: at (0.1519, 0.1697, -0.3394)
C13: at (0.0107, 0.1099, -0.3097)
N14: at (-0.0159, 0.0364, -0.0163)
H15: at (-0.2296, -0.2605, 0.2382)
H16: at (-0.1866, -0.3202, 0.0748)
H17: at (-0.1184, -0.3927, 0.2200)
H18: at (0.0925, -0.2599, -0.0458)
H19: at (0.2070, -0.1677, 0.0474)
H20: at (0.1696, -0.3368, 0.0919)
H21: at (-0.0215, -0.1043, 0.4038)
H22: at (0.1423, -0.0739, 0.3380)
H23: at (0.0963, -0.2361, 0.3890)
H24: at (-0.2952, 0.2024, 0.1765)
H25: at (-0.2044, 0.3111, -0.0312)
H26: at (-0.0458, 0.2977, -0.2087)
H27: at (0.2006, 0.3108, -0.1657)
H28: at (0.1994, 0.1385, -0.1260)
H29: at (0.2306, 0.1001, -0.3755)
H30: at (0.1418, 0.2522, -0.4032)
H31: at (0.0168, 0.0025, -0.2744)
H32: at (-0.0624, 0.1106, -0.3864)

Relaxed:
C1: at (-0.1481, -0.2987, 0.1754)
Si2: at (-0.0047, -0.1797, 0.1683)
C3: at (0.1301, -0.2422, 0.0560)
C4: at (0.0599, -0.1459, 0.3399)
C5: at (-0.0697, -0.0159, 0.0987)
N6: at (-0.1694, 0.0423, 0.1681)
C7: at (-0.2156, 0.1578, 0.1203)
C8: at (-0.1646, 0.2164, 0.0053)
C9: at (-0.0617, 0.1498, -0.0603)
C10: at (0.0012, 0.2027, -0.1849)
C11: at (0.1556, 0.2146, -0.1895)
C12: at (0.1506, 0.1687, -0.3367)
C13: at (0.0116, 0.1085, -0.3075)
N14: at (-0.0146, 0.0335, -0.0131)
H15: at (-0.2279, -0.2576, 0.2373)
H16: at (-0.1888, -0.3174, 0.0759)
H17: at (-0.1177, -0.3945, 0.2180)
H18: at (0.0917, -0.2591, -0.0447)
H19: at (0.2110, -0.1697, 0.0486)
H20: at (0.1713, -0.3362, 0.0931)
H21: at (-0.0193, -0.1045, 0.4023)
H22: at (0.1421, -0.0742, 0.3375)
H23: at (0.0964, -0.2374, 0.3870)
H24: at (-0.2957, 0.2048, 0.1759)
H25: at (-0.2033, 0.3102, -0.0318)
H26: at (-0.0454, 0.2972, -0.2131)
H27: at (0.1992, 0.3115, -0.1666)
H28: at (0.1998, 0.1380, -0.1259)
H29: at (0.2287, 0.1017, -0.3717)
H30: at (0.1435, 0.2537, -0.4045)
H31: at (0.0198, 0.0054, -0.2733)
H32: at (-0.0657, 0.1165, -0.3835)

# O=CCNC(=O)Cc1ccncc1

234.5 kJ/mol higher:
O1: at (-0.3632, -0.0357, -0.1993)
C2: at (-0.2996, 0.0416, -0.2525)
C3: at (-0.1757, 0.1200, -0.2079)
N4: at (-0.1548, 0.0831, -0.0725)
C5: at (-0.0416, 0.1279, -0.0078)
O6: at (0.0378, 0.2195, -0.0602)
C7: at (-0.0150, 0.0747, 0.1221)
C8: at (0.0942, -0.0259, 0.1280)
C9: at (0.0671, -0.1563, 0.1640)
C10: at (0.1783, -0.2459, 0.1595)
N11: at (0.3041, -0.2195, 0.1118)
C12: at (0.3182, -0.0894, 0.0838)
C13: at (0.2280, 0.0160, 0.0786)
H14: at (-0.3247, 0.0625, -0.3634)
H15: at (-0.1926, 0.2185, -0.2205)
H16: at (-0.1048, 0.0977, -0.2766)
H17: at (-0.2026, -0.0015, -0.0380)
H18: at (-0.1086, 0.0251, 0.1699)
H19: at (0.0059, 0.1572, 0.1845)
H20: at (-0.0314, -0.1946, 0.2084)
H21: at (0.1642, -0.3466, 0.1936)
H22: at (0.4215, -0.0609, 0.0531)
H23: at (0.2352, 0.1039, 0.0471)

Relaxed:
O1: at (-0.3651, -0.0357, -0.1887)
C2: at (-0.3048, 0.0432, -0.2573)
C3: at (-0.1822, 0.1160, -0.2107)
N4: at (-0.1508, 0.0776, -0.0763)
C5: at (-0.0448, 0.1311, -0.0114)
O6: at (0.0267, 0.2156, -0.0626)
C7: at (-0.0189, 0.0763, 0.1276)
C8: at (0.0929, -0.0248, 0.1247)
C9: at (0.0723, -0.1565, 0.1642)
C10: at (0.1784, -0.2462, 0.1591)
N11: at (0.3011, -0.2138, 0.1180)
C12: at (0.3198, -0.0869, 0.0800)
C13: at (0.2206, 0.0100, 0.0813)
H14: at (-0.3374, 0.0660, -0.3600)
H15: at (-0.1999, 0.2236, -0.2186)
H16: at (-0.1000, 0.0941, -0.2795)
H17: at (-0.2095, 0.0077, -0.0338)
H18: at (-0.1087, 0.0311, 0.1694)
H19: at (0.0095, 0.1610, 0.1901)
H20: at (-0.0246, -0.1894, 0.1991)
H21: at (0.1642, -0.3490, 0.1899)
H22: at (0.4197, -0.0618, 0.0468)
H23: at (0.2415, 0.1108, 0.0481)

# C=C(C)[C@@H](O)CC(=O)C[SiH3]

409.0 kJ/mol higher:
C1: at (-0.1669, -0.2943, 0.0209)
C2: at (-0.1429, -0.1839, 0.0506)
C3: at (-0.2473, -0.0780, 0.0921)
C4: at (-0.0064, -0.1223, 0.0491)
O5: at (0.0886, -0.2226, 0.0444)
C6: at (0.0294, -0.0194, -0.0382)
C7: at (0.1527, 0.0555, -0.0372)
O8: at (0.2366, 0.0237, 0.0421)
C9: at (0.1892, 0.1619, -0.1264)
Si10: at (0.1495, 0.3330, -0.0254)
H11: at (-0.2646, -0.3451, 0.0018)
H12: at (-0.0868, -0.3666, -0.0034)
H13: at (-0.2320, -0.0357, 0.1905)
H14: at (-0.3475, -0.1549, 0.0967)
H15: at (-0.2584, 0.0087, 0.0330)
H16: at (0.0015, -0.0853, 0.1509)
H17: at (0.1734, -0.1887, 0.0608)
H18: at (0.0184, -0.0486, -0.1376)
H19: at (-0.0576, 0.0716, -0.0534)
H20: at (0.2808, 0.1825, -0.1565)
H21: at (0.1171, 0.1690, -0.2083)
H22: at (0.2254, 0.3306, 0.0949)
H23: at (0.1661, 0.4380, -0.1064)
H24: at (-0.0091, 0.3256, 0.0166)

Relaxed:
C1: at (-0.1662, -0.2994, 0.0128)
C2: at (-0.1424, -0.1740, 0.0510)
C3: at (-0.2519, -0.0795, 0.0909)
C4: at (-0.0023, -0.1194, 0.0585)
O5: at (0.0910, -0.2242, 0.0442)
C6: at (0.0210, -0.0134, -0.0490)
C7: at (0.1572, 0.0517, -0.0399)
O8: at (0.2441, 0.0090, 0.0339)
C9: at (0.1794, 0.1738, -0.1239)
Si10: at (0.1379, 0.3301, -0.0269)
H11: at (-0.2674, -0.3372, 0.0086)
H12: at (-0.0853, -0.3660, -0.0130)
H13: at (-0.2359, -0.0422, 0.1921)
H14: at (-0.3486, -0.1292, 0.0875)
H15: at (-0.2568, 0.0075, 0.0251)
H16: at (0.0103, -0.0716, 0.1567)
H17: at (0.1774, -0.1832, 0.0565)
H18: at (0.0126, -0.0603, -0.1475)
H19: at (-0.0547, 0.0653, -0.0452)
H20: at (0.2844, 0.1790, -0.1526)
H21: at (0.1170, 0.1715, -0.2134)
H22: at (0.2258, 0.3404, 0.0907)
H23: at (0.1560, 0.4474, -0.1142)
H24: at (-0.0027, 0.3238, 0.0174)